# Tautomers (calculated, gas phase, 298.15 K, machine-learned potential, ±3 kJ/mol)

tautomer A	tautomer B	ΔH (A to B) (kJ/mol)	ΔG (A to B) (kJ/mol)
COC(=O)C1(C(O)=Nc2cccnc2)CCSCN1	COC(=O)C1(C(=O)Nc2cccnc2)CCSCN1	-57.8	-56.4
CC(C)=C1C=C(CO)C=C(c2ccccc2)N1	CC(C)c1cc(CO)cc(-c2ccccc2)n1	-89.9	-86.4
C[Si](C)(C)C1C(O)=NC1C1CO1	C[Si](C)(C)C1C(=O)NC1C1CO1	-67.6	-69.0
C[Si](C)(C)C1=C(O)NC1C1CO1	C[Si](C)(C)C1C(=O)NC1C1CO1	-114.0	-115.7
COC(=O)C=C(O)C=CCF	COC(=O)CC(=O)C=CCF	14.7	11.6
O=CC(=CC(Cl)(C=NO)n1ccnn1)C1=CC=NNN1	O=CC(CC(Cl)(C=NO)n1ccnn1)c1ccnnn1	-119.5	-118.9
O=NCC(Cl)(CC(=CO)c1ccnnn1)n1ccnn1	O=CC(CC(Cl)(C=NO)n1ccnn1)c1ccnnn1	-76.3	-78.3
O=CC(=CC(Cl)(C=NO)n1ccnn1)C1=NNNC=C1	O=CC(CC(Cl)(C=NO)n1ccnn1)c1ccnnn1	-143.0	-140.0
O=CC(=CC(Cl)(CN=O)n1ccnn1)C1=CC=NNN1	O=CC(CC(Cl)(C=NO)n1ccnn1)c1ccnnn1	-191.7	-191.0